# Calculated vibrations (isolated molecules, harmonic)

## CO[C@@H]1CCN[C@@H]2[C@H]1OCC[C@H]2NC(=O)/C(=N\O)c1cnnnc1, C14H20N6O4

Vibrational wavenumbers, cm⁻¹: 8, 22, 33, 42, 56, 64, 95, 102, 130, 136, 163, 193, 211, 223, 227, 252, 273, 281, 285, 296, 327, 343, 365, 377, 392, 406, 436, 469, 484, 490, 510, 538, 555, 574, 577, 647, 672, 696, 716, 728, 780, 797, 810, 850, 863, 872, 900, 930, 945, 949, 955, 960, 965, 983, 997, 1020, 1043, 1055, 1074, 1083, 1091, 1107, 1118, 1121, 1143, 1156, 1161, 1184, 1186, 1188, 1200, 1208, 1236, 1244, 1263, 1275, 1289, 1309, 1321, 1332, 1344, 1353, 1364, 1377, 1378, 1391, 1396, 1400, 1402, 1415, 1422, 1425, 1432, 1472, 1484, 1492, 1504, 1505, 1511, 1519, 1520, 1556, 1564, 1614, 1661, 1718, 2972, 2985, 2995, 3002, 3006, 3024, 3033, 3058, 3065, 3067, 3090, 3098, 3103, 3109, 3137, 3209, 3221, 3500, 3628, 3832
Zero-point energy: 225.5 kcal/mol
Entropy at 298.15 K (vibrations below 60 cm^-1 counted as 60): 644.1 J/(mol K)
Rotational constants (GHz): 0.468, 0.112, 0.110

## CO[C@@H]1CCN[C@H]2[C@@H]1OCC[C@@H]2NC(=O)/C(=N/O)c1cnnnc1, C14H20N6O4

Vibrational wavenumbers, cm⁻¹: 4, 24, 33, 50, 58, 82, 97, 109, 140, 159, 172, 190, 205, 209, 229, 246, 268, 278, 302, 320, 341, 364, 370, 399, 402, 415, 450, 460, 466, 476, 494, 544, 568, 580, 598, 639, 653, 674, 750, 768, 774, 776, 785, 814, 835, 860, 882, 902, 933, 947, 948, 954, 985, 993, 1006, 1016, 1026, 1042, 1058, 1063, 1093, 1097, 1122, 1137, 1150, 1157, 1168, 1177, 1184, 1198, 1199, 1213, 1230, 1244, 1250, 1267, 1298, 1300, 1326, 1341, 1344, 1355, 1370, 1375, 1381, 1387, 1396, 1399, 1402, 1409, 1417, 1421, 1425, 1477, 1485, 1488, 1504, 1506, 1508, 1515, 1520, 1559, 1564, 1616, 1680, 1740, 2993, 3006, 3014, 3020, 3030, 3040, 3060, 3067, 3070, 3086, 3088, 3111, 3120, 3132, 3139, 3202, 3222, 3517, 3607, 3828
Zero-point energy: 225.8 kcal/mol
Entropy at 298.15 K (vibrations below 60 cm^-1 counted as 60): 637.4 J/(mol K)
Rotational constants (GHz): 0.473, 0.136, 0.117

## C=CO[C@@H](/C=C/CO)CC(=O)O, C8H12O4

Vibrational wavenumbers, cm⁻¹: 34, 48, 54, 70, 117, 123, 157, 181, 218, 263, 309, 332, 347, 392, 464, 520, 555, 580, 649, 652, 675, 711, 815, 838, 877, 909, 963, 991, 996, 1002, 1015, 1060, 1084, 1123, 1138, 1176, 1207, 1220, 1242, 1296, 1302, 1320, 1355, 1360, 1374, 1399, 1424, 1427, 1452, 1470, 1514, 1677, 1727, 1810, 3021, 3051, 3065, 3094, 3116, 3159, 3179, 3187, 3207, 3273, 3765, 3837
Zero-point energy: 122.9 kcal/mol
Entropy at 298.15 K (vibrations below 60 cm^-1 counted as 60): 483.9 J/(mol K)
Rotational constants (GHz): 1.020, 0.535, 0.384